# Proton affinities, calculated (gas phase, 298.15 K, from a machine-learned potential, ±0.02 eV)

## CSN1CCC(S)CC1

ion formed	atom	proton affinity (eV)
CS[NH+]1CCC(S)CC1	N	9.553
C[SH+]N1CCC(S)CC1	S	8.845
CSN1CCC([SH2+])CC1	S	8.348

## ClN1CCCCC1

ion formed	atom	proton affinity (eV)
Cl[NH+]1CCCCC1	N	9.288

## FC1CCN(Br)CC1

ion formed	atom	proton affinity (eV)
FC1CC[NH+](Br)CC1	N	9.260